Bonds broken and formed (computed, gas phase, 298.15 K, bond dissociation enthalpies in kcal/mol, ±0.5 kcal/mol):

C=COC(=O)CCC(=O)O + water (O) -> vinyl alcohol (C=CO) + O=C(O)CCC(=O)O: ΔH -0.1 kcal/mol
  broken: C-O in C=COC(=O)CCC(=O)O 101.7, O-H in water (O) 118.6
  formed: C-O in vinyl alcohol (C=CO) 109.7, O-H in O=C(O)CCC(=O)O 110.7